Bond lengths and angles of ClC/C=C\CBr (calculated, isolated molecules, atoms numbered as in the SMILES, hydrogens last):

bond,length (Å)
Cl1-C2,1.798
C2-C3,1.487
C3=C4,1.336
C4-C5,1.483
C5-Br6,1.960
C2-H7,1.084
C2-H8,1.086
C3-H9,1.083
C4-H10,1.082
C5-H11,1.084
C5-H12,1.083

angle,value (degrees)
Cl1-C2-C3,110.4
C2-C3-C4,125.6
C3-C4-C5,125.7
C4-C5-Br6,110.2